Geometry (calculated, gas phase, Å, at the energy minimum)

**N#CC[C@@H]1CC[C@@H](c2ccncc2)CC1, C13H16N2**

Rotational constants (GHz): 1.889, 0.257, 0.249

31
N#CC[C@@H]1CC[C@@H](c2ccncc2)CC1 C13H16N2
H 0.6270 0.9366 2.5582
C -0.1603 1.2173 -0.3414
C 3.1410 0.0888 0.4808
C -2.9367 -1.0153 -2.9486
H -1.9073 1.7974 -1.4687
C -3.3828 -0.5175 -1.6459
C 4.1756 0.3877 1.3607
H -3.9850 0.3757 -1.8142
C 0.6699 -0.0326 -0.0353
C 1.8223 0.2764 0.8819
H 3.3663 -0.2868 -0.5085
H 5.2050 0.2454 1.0574
C 2.7208 1.0335 2.9782
H -4.0299 -1.2733 -1.1997
C -0.2282 -1.1338 0.5357
H -2.6457 0.1588 0.2221
H -0.9209 0.5704 -2.2480
N 3.9891 0.8546 2.5961
N -2.5520 -1.4055 -3.9668
H 0.4792 1.9867 -0.7763
C 1.6229 0.7640 2.1732
H 2.5781 1.4126 3.9821
H -2.0235 -2.2205 0.0302
H -0.6234 -0.8063 1.5021
C -1.3166 0.8979 -1.2818
H -0.5523 1.6235 0.5956
C -1.3841 -1.4497 -0.4060
H 1.0858 -0.3973 -0.9803
H 0.3633 -2.0307 0.7244
C -2.2069 -0.2028 -0.7141
H -0.9907 -1.8551 -1.3432

**ON[C@H]1CS[C@H]2CCS[C@H]2[C@@H]1S, C7H13NOS3**

Rotational constants (GHz): 0.754, 0.595, 0.496

25
ON[C@H]1CS[C@H]2CCS[C@H]2[C@@H]1S C7H13NOS3
N -0.4090 -1.8972 1.2553
C 1.8311 1.8114 -0.8419
H 3.0061 0.6111 0.5393
H 1.8885 2.0437 -1.9066
S 0.2375 1.2760 1.2797
C 0.4063 1.3757 -0.5211
C 2.7500 0.6341 -0.5171
C -1.3491 0.4256 1.3543
C -1.3140 -0.9266 0.6483
C 0.2450 0.0244 -1.2161
H -0.3274 2.0869 -0.9053
H -0.8483 -1.8173 -1.2413
H -3.2891 -0.9793 -1.4413
S -2.3794 -0.0518 -1.7597
H 3.6621 0.6565 -1.1073
O -0.8107 -2.0268 2.6343
C -0.9860 -0.8117 -0.8460
H -2.1269 1.0570 0.9262
H -2.3118 -1.3644 0.7273
H -0.9458 -2.9727 2.7174
H -1.5604 0.2742 2.4102
H 2.1180 2.7025 -0.2838
H 0.1871 0.2197 -2.2900
H 0.5155 -1.4752 1.3082
S 1.8108 -0.8760 -0.9229

**ON[C@H]1CS[C@H]2CCS[C@@H]2[C@H]1S, C7H13NOS3**

Rotational constants (GHz): 0.834, 0.577, 0.375

25
ON[C@H]1CS[C@H]2CCS[C@@H]2[C@H]1S C7H13NOS3
H 2.4829 0.2754 1.5679
C -2.6675 0.3798 0.0194
H 2.5839 -1.0030 -0.4234
C -1.3209 -0.2219 -0.3397
H 1.1374 -2.8256 0.3473
H -3.1068 1.5927 -1.7300
H -0.2421 1.0126 1.0391
C 0.7075 -1.9513 -0.1366
S 2.1871 1.9493 -0.3520
C -0.3006 0.8686 -0.0404
S -1.0148 2.3572 -0.8212
S -0.9489 -1.7402 0.5536
H -3.3537 2.4421 -0.1990
C 1.6344 -0.7571 0.0734
H -2.7084 0.5379 1.0984
H 0.6250 -2.1620 -1.2043
H -1.2943 -0.4369 -1.4134
H 3.2142 1.4362 -1.0408
C -2.7300 1.7188 -0.7174
C 1.0776 0.5164 -0.5819
H -3.4966 -0.2679 -0.2628
H 0.9874 0.3436 -1.6557
H 2.0783 -1.9301 2.7284
N 1.8504 -0.5153 1.4926
O 2.6185 -1.6192 1.9985

**ON[C@H]1CS[C@H]2CCS[C@@H]2[C@@H]1S, C7H13NOS3**

Rotational constants (GHz): 0.796, 0.551, 0.465

25
ON[C@H]1CS[C@H]2CCS[C@@H]2[C@@H]1S C7H13NOS3
H 0.5132 2.7824 -0.6879
H 0.7744 -1.4033 1.5943
H 0.3703 0.9232 1.0355
H -1.5209 -1.1284 3.7773
H -3.0952 -0.9084 -0.1431
C 0.7499 2.0169 -1.4292
H 0.2297 -0.0257 -1.8399
H 0.4518 2.3834 -2.4110
C -1.2263 -1.2779 0.8515
S -1.7357 0.8913 -0.8476
H 2.0641 -2.0854 -0.6307
H -1.4518 -2.3311 1.0372
C 0.6885 0.2537 0.2325
C 0.0492 0.7215 -1.0637
H 2.8570 2.5642 -1.2212
O -0.8964 -0.7898 3.1329
C 0.3013 -1.1627 0.6453
N -1.7344 -0.5297 1.9970
H -1.6056 0.4608 1.8125
H 2.5569 1.2033 -2.3138
S 2.4812 0.5184 -0.0010
H -1.8082 -1.4764 -1.2165
C -2.0324 -0.8343 -0.3664
C 2.2411 1.6853 -1.3909
S 0.7783 -2.4516 -0.5534

**ON[C@H]1CS[C@@H]2CCS[C@H]2[C@@H]1S, C7H13NOS3**

Rotational constants (GHz): 0.890, 0.516, 0.341

25
ON[C@H]1CS[C@@H]2CCS[C@H]2[C@@H]1S C7H13NOS3
H 0.3585 -2.0230 -2.3167
H -1.1443 -0.3185 -1.1799
H -2.6706 1.6064 -0.6189
N 1.8398 -2.1834 0.8978
H 0.9385 -0.0648 2.1688
H 2.0638 -3.2333 2.4615
C 0.1478 -0.7397 1.8345
H -0.0370 -1.4677 2.6217
C -1.1077 2.8083 -1.5141
H 1.7307 0.1451 -0.3016
C -1.7892 2.1684 -0.3048
H -0.1808 -2.1710 0.2677
C 0.8996 -0.5086 -0.5808
H -1.8238 3.1461 -2.2586
H -0.4900 3.6519 -1.2134
H 0.0982 1.7730 0.6346
H 2.1716 -2.6040 0.0345
O 1.4765 -3.3163 1.7076
S 1.5063 -1.3798 -2.0625
C 0.6063 -1.4721 0.5778
C -0.3184 0.3421 -0.9023
S -1.3840 0.1868 1.6157
C -0.7644 1.2068 0.2678
H -2.1021 2.9180 0.4212
S -0.0255 1.5293 -2.2575

**O=S(=O)(N[C@H]1CCCc2cc3ccccc3cc21)c1nnno1, C15H14N4O3S**

Rotational constants (GHz): 0.385, 0.166, 0.124

37
O=S(=O)(N[C@H]1CCCc2cc3ccccc3cc21)c1nnno1 C15H14N4O3S
H 2.9374 -0.4258 5.2427
H 0.3489 -2.6180 2.6198
H -0.2710 -1.6474 0.4283
C 0.3455 -0.7812 0.6402
C 1.6251 -1.6406 4.0261
S -3.0281 -0.1676 -2.0362
H -0.3138 -0.9136 -1.9272
C 0.4333 0.2305 -0.2903
N -2.7569 -3.8554 -0.9058
H 3.1057 1.3934 3.5937
N -2.2972 -2.5512 -0.8377
C -0.3716 0.1156 -1.5685
H -0.6648 2.8007 -1.6297
H -0.6071 1.0570 -3.4772
H 2.3433 2.3276 -1.5676
C 1.2306 1.3775 -0.0266
H 1.4554 3.4358 -0.5427
C -3.0801 -1.9162 -1.6509
C 1.8190 0.4358 2.1470
C 2.4104 -0.4963 4.3018
N -1.7897 0.3988 -1.2101
O -4.2222 0.3575 -1.4811
C 0.2733 2.4760 -2.0856
N -3.7186 -3.9758 -1.6854
O -3.9863 -2.6760 -2.2295
C 0.9514 -1.7460 2.8382
O -2.7295 -0.1281 -3.4225
C 1.8959 1.4579 1.1754
H 1.5587 -2.4316 4.7593
H -1.9880 0.5276 -0.2276
C 0.1004 1.0757 -2.6515
H 2.5031 2.3305 1.3877
C 1.0315 -0.7109 1.8721
C 2.5053 0.5176 3.3855
H 1.0591 0.7101 -3.0294
C 1.3891 2.4740 -1.0520
H 0.5027 3.1820 -2.8826